Calculated positions (Å) and forces (eV/Å, ±0.009), a distorted molecule. Atoms in the order of the SMILES, hydrogens last

# O=[N+]([O-])c1ccc([C@@H](Br)CO)cc1

Energy above the relaxed shape: 0.465 eV

{"atoms": ["O", "N", "O", "C", "C", "C", "C", "C", "Br", "C", "O", "C", "C", "H", "H", "H", "H", "H", "H", "H", "H"],
 "positions": [[2.077, 3.759, 1.415], [1.284, 3.527, 0.542], [0.846, 4.347, -0.259], [0.708, 2.162, 0.414], [1.165, 1.187, 1.339], [0.715, -0.039, 1.236], [-0.26, -0.429, 0.262], [-0.783, -1.819, 0.175], [-2.736, -1.917, 0.301], [-0.318, -2.442, -1.131], [-0.646, -3.847, -1.233], [-0.708, 0.609, -0.594], [-0.196, 1.883, -0.514], [1.878, 1.483, 2.092], [1.007, -0.826, 1.924], [-0.41, -2.396, 1.008], [0.751, -2.385, -1.207], [-0.743, -1.886, -2.002], [-1.646, -3.922, -1.168], [-1.467, 0.372, -1.367], [-0.535, 2.641, -1.192]],
 "forces": [[0.758, -0.001, 0.708], [-1.582, -0.211, -1.163], [0.291, 0.074, 0.097], [2.529, 0.1, 2.804], [1.091, 3.797, -0.388], [-2.149, -4.434, -0.507], [-0.061, 2.398, -0.027], [0.543, 0.089, -0.365], [0.18, 0.051, -0.032], [-1.398, -1.013, -0.9], [-1.523, 0.853, 0.258], [-0.671, -2.405, -0.321], [-1.338, 0.271, -1.647], [0.036, 0.017, 0.013], [0.234, 0.21, 0.067], [-0.047, -0.254, 0.198], [0.54, 0.014, 0.148], [0.231, -0.283, 0.668], [1.867, 0.217, -0.112], [0.526, 0.255, 0.666], [-0.055, 0.254, -0.164]]}